# Heats of reaction, calculated (isolated molecules, 298.15 K, ±2 to 5 kJ/mol)

reaction: type; reaction enthalpy (kJ/mol)
CN(C)c1cccc(C(=O)CC(C)(C)C)c1 + hydroxylamine, NO ⇌ CN(C)c1cccc(C(CC(C)(C)C)=NO)c1 + water, O: oxime formation; -42
CN(C)c1cccc(C(=O)CC(C)(C)C)c1 + methylamine, CN ⇌ CN=C(CC(C)(C)C)c1cccc(N(C)C)c1 + water, O: imine formation with methylamine; 4
CN(C)c1cccc(C(=O)CC(C)(C)C)c1 + chlorine, ClCl ⇌ CN(C)c1cc(Cl)cc(C(=O)CC(C)(C)C)c1 + hydrogen chloride, Cl: chlorination of the aromatic ring; -124
CN(C)c1cccc(C(=O)CC(C)(C)C)c1 + hydrogen cyanide, C#N ⇌ CN(C)c1cccc(C(O)(C#N)CC(C)(C)C)c1: addition of hydrogen cyanide to the carbonyl group; -28
O=Cc1cccc([N+](=O)[O-])c1-c1ccccc1 + hydroxylamine, NO ⇌ O=[N+]([O-])c1cccc(C=NO)c1-c1ccccc1 + water, O: oxime formation; -57
O=Cc1cccc([N+](=O)[O-])c1-c1ccccc1 + nitric acid, O[N+](=O)[O-] ⇌ O=Cc1cccc([N+](=O)[O-])c1-c1ccccc1[N+](=O)[O-] + water, O: nitration of the aromatic ring with nitric acid; -116
O=Cc1cccc([N+](=O)[O-])c1-c1ccccc1 + hydrogen, [H][H] ⇌ O=[N+]([O-])c1cccc(CO)c1-c1ccccc1: hydrogenation of the C=O bond; -67
O=Cc1cccc([N+](=O)[O-])c1-c1ccccc1 + hydrogen cyanide, C#N ⇌ N#CC(O)c1cccc([N+](=O)[O-])c1-c1ccccc1: addition of hydrogen cyanide to the carbonyl group; -42
COP(=O)(OC)OC(C)CCO + chlorine, ClCl ⇌ COP(=O)(OC)OC(C)(Cl)CCO + hydrogen chloride, Cl: chlorination of a saturated carbon; -113
COP(=O)(OC)OC(C)CCO + water, O ⇌ methanol, CO + COP(=O)(O)OC(C)CCO: hydrolysis of the phosphate; 12
COP(=O)(OC)OC(C)CCO + chlorine, ClCl ⇌ COP(=O)(OC)OC(C)CC(O)Cl + hydrogen chloride, Cl: chlorination of a saturated carbon; -137
COP(=O)(OC)OC(C)CCO ⇌ C=CC(C)OP(=O)(OC)OC + water, O: loss of water; 61
C=COC(C=C)c1ccc(OC)cc1 + hydrogen bromide, Br ⇌ C=COC(c1ccc(OC)cc1)C(C)Br: addition of hydrogen bromide to the C=C bond; -84
C=COC(C=C)c1ccc(OC)cc1 + chlorine, ClCl ⇌ C=COC(C=C)c1ccc(OC)c(Cl)c1 + hydrogen chloride, Cl: chlorination of the aromatic ring; -112
C=COC(C=C)c1ccc(OC)cc1 + hydrogen, [H][H] ⇌ C=COC(CC)c1ccc(OC)cc1: hydrogenation of the C=C bond; -134
C=COC(C=C)c1ccc(OC)cc1 + hydrogen bromide, Br ⇌ C=CC(OCCBr)c1ccc(OC)cc1: addition of hydrogen bromide to the C=C bond; -56
CN(C)c1cnc(C(=O)Nc2ccncc2N(C)C)[nH]1 + nitric acid, O[N+](=O)[O-] ⇌ CN(C)c1cnc(C(=O)Nc2cc([N+](=O)[O-])ncc2N(C)C)[nH]1 + water, O: nitration of the aromatic ring with nitric acid; -124
CN(C)c1cnc(C(=O)Nc2ccncc2N(C)C)[nH]1 + chlorine, ClCl ⇌ CN(C)c1cnccc1NC(=O)c1nc(Cl)c(N(C)C)[nH]1 + hydrogen chloride, Cl: chlorination of the aromatic ring; -112
CN(C)c1cnc(C(=O)Nc2ccncc2N(C)C)[nH]1 + nitric acid, O[N+](=O)[O-] ⇌ CN(C)c1cnc(C(=O)Nc2c(N(C)C)cncc2[N+](=O)[O-])[nH]1 + water, O: nitration of the aromatic ring with nitric acid; -96
CN(C)c1cnc(C(=O)Nc2ccncc2N(C)C)[nH]1 + water, O ⇌ CN(C)c1cnc(C(=O)O)[nH]1 + CN(C)c1cnccc1N: hydrolysis of the C(=O)-N bond; 22
FCc1c[nH]c2ccccc12 + chlorine, ClCl ⇌ FCc1c[nH]c2c(Cl)cccc12 + hydrogen chloride, Cl: chlorination of the aromatic ring; -127
FCc1c[nH]c2ccccc12 + nitric acid, O[N+](=O)[O-] ⇌ O=[N+]([O-])c1cccc2[nH]cc(CF)c12 + water, O: nitration of the aromatic ring with nitric acid; -123
FCc1c[nH]c2ccccc12 + methane, C ⇌ fluoromethane, CF + Cc1c[nH]c2ccccc12: exchange of groups with methane; 20
FCc1c[nH]c2ccccc12 + nitric acid, O[N+](=O)[O-] ⇌ O=[N+]([O-])c1cccc2c(CF)c[nH]c12 + water, O: nitration of the aromatic ring with nitric acid; -142
CSCOCC=O + hydrogen, [H][H] ⇌ CSCOCCO: hydrogenation of the C=O bond; -86
CSCOCC=O + hydrogen cyanide, C#N ⇌ CSCOCC(O)C#N: addition of hydrogen cyanide to the carbonyl group; -68
CSCOCC=O + chlorine, ClCl ⇌ CSC(Cl)OCC=O + hydrogen chloride, Cl: chlorination of a saturated carbon; -123
CSCOCC=O + methanol, CO ⇌ COC(O)COCSC: addition of methanol to the carbonyl group; -57
CC#CNC(=O)O + methylamine, CN ⇌ CC#CNC(=O)NC + water, O: condensation of the acid with methylamine; -35
CC#CNC(=O)O + methanol, CO ⇌ CC#CNC(=O)OC + water, O: esterification with methanol; -19
CC#CNC(=O)O + water, O ⇌ CC#CN + O=C(O)O: hydrolysis of the C(=O)-N bond; 14
CC#CNC(=O)O + chlorine, ClCl ⇌ O=C(O)NC#CCCl + hydrogen chloride, Cl: chlorination of a saturated carbon; -99
CC(C)c1nc(C(C)(C)C)c[nH]1 + chlorine, ClCl ⇌ CC(C)c1nc(C(C)(C)C)c(Cl)[nH]1 + hydrogen chloride, Cl: chlorination of the aromatic ring; -104
CC(C)c1nc(C(C)(C)C)c[nH]1 + methane, C ⇌ propane, CCC + Cc1nc(C(C)(C)C)c[nH]1: exchange of groups with methane; 17
CC(C)c1nc(C(C)(C)C)c[nH]1 + chlorine, ClCl ⇌ CC(C)c1nc(C(C)(C)CCl)c[nH]1 + hydrogen chloride, Cl: chlorination of a saturated carbon; -124
CC(C)c1nc(C(C)(C)C)c[nH]1 + chlorine, ClCl ⇌ CC(C)(C)c1c[nH]c(C(C)(C)Cl)n1 + hydrogen chloride, Cl: chlorination of a saturated carbon; -138
C=C(C=O)C1CO1 + bromine, BrBr ⇌ O=CC(Br)(CBr)C1CO1: addition of bromine to the C=C bond; -91
C=C(C=O)C1CO1 + water, O ⇌ C=C(C(O)O)C1CO1: hydration of the carbonyl group; -22
C=C(C=O)C1CO1 + hydrogen, [H][H] ⇌ CC(C=O)C1CO1: hydrogenation of the C=C bond; -110
C=C(C=O)C1CO1 + hydroxylamine, NO ⇌ C=C(C=NO)C1CO1 + water, O: oxime formation; -57
COc1ccncc1O + chlorine, ClCl ⇌ COc1c(O)cncc1Cl + hydrogen chloride, Cl: chlorination of the aromatic ring; -103
COc1ccncc1O + nitric acid, O[N+](=O)[O-] ⇌ COc1c(O)cncc1[N+](=O)[O-] + water, O: nitration of the aromatic ring with nitric acid; -90
COc1ccncc1O + chlorine, ClCl ⇌ Oc1cnccc1OCCl + hydrogen chloride, Cl: chlorination of a saturated carbon; -121
COc1ccncc1O + nitric acid, O[N+](=O)[O-] ⇌ COc1cc([N+](=O)[O-])ncc1O + water, O: nitration of the aromatic ring with nitric acid; -126